# Vibrations of Cc1cc2nnoc2cc1C(F)(F)F, C8H5F3N2O (computed, gas phase, harmonic)

Vibrational wavenumbers, cm⁻¹: 9, 93, 113, 175, 186, 240, 282, 323, 339, 356, 396, 449, 455, 509, 562, 577, 592, 649, 691, 722, 759, 773, 786, 849, 894, 902, 989, 1028, 1037, 1070, 1162, 1181, 1203, 1250, 1265, 1274, 1355, 1361, 1428, 1467, 1486, 1497, 1505, 1519, 1645, 1675, 3061, 3136, 3145, 3211, 3244
Zero-point energy: 78.4 kcal/mol
Entropy at 298.15 K (vibrations below 60 cm^-1 counted as 60): 433.9 J/(mol K)
Rotational constants (GHz): 1.513, 0.461, 0.377